# Reaction energies (computed, isolated molecules, 298.15 K, ±0.5 kcal/mol)

{"reaction": "CC=CCCO = C=CC=CC + O (water)", "type": "loss of water", "delta_h_kcal_per_mol": 5.4}
{"reaction": "CC=CCCO + ClCl (chlorine) = OCCC=CCCl + Cl (hydrogen chloride)", "type": "chlorination of a saturated carbon", "delta_h_kcal_per_mol": -27.6}
{"reaction": "CC=COO + C (methane) = C=COO + CC (ethane)", "type": "exchange of groups with methane", "delta_h_kcal_per_mol": 3.6}
{"reaction": "CC=COO + CSC (dimethyl sulfide) = CC=CO + CS(C)=O (dimethyl sulfoxide)", "type": "oxidation of dimethyl sulfide by the hydroperoxide", "delta_h_kcal_per_mol": -47.9}
{"reaction": "CC=COS(=O)(=O)O + Cl (hydrogen chloride) = CCC(Cl)OS(=O)(=O)O", "type": "addition of hydrogen chloride to the C=C bond", "delta_h_kcal_per_mol": -16.5}
{"reaction": "CC=COS(=O)(=O)O + [H][H] (hydrogen) = CCCOS(=O)(=O)O", "type": "hydrogenation of the C=C bond", "delta_h_kcal_per_mol": -30.1}
{"reaction": "CC=CP(C)(C)=O + ClCl (chlorine) = CP(C)(=O)C=CCCl + Cl (hydrogen chloride)", "type": "chlorination of a saturated carbon", "delta_h_kcal_per_mol": -27.1}
{"reaction": "CC=CP(C)(C)=O + O (water) = CCC(O)P(C)(C)=O", "type": "addition of water to the C=C bond", "delta_h_kcal_per_mol": -7.3}
{"reaction": "CC=CP(C)C + Cl (hydrogen chloride) = CC(Cl)CP(C)C", "type": "addition of hydrogen chloride to the C=C bond", "delta_h_kcal_per_mol": -14.6}
{"reaction": "CC=CP(C)C + ClCl (chlorine) = CC=CP(C)CCl + Cl (hydrogen chloride)", "type": "chlorination of a saturated carbon", "delta_h_kcal_per_mol": -27.3}
{"reaction": "CC=CS(C)=O + C (methane) = C=CS(C)=O + CC (ethane)", "type": "exchange of groups with methane", "delta_h_kcal_per_mol": 5.8}
{"reaction": "CC=CS(C)=O + Cl (hydrogen chloride) = CC(Cl)CS(C)=O", "type": "addition of hydrogen chloride to the C=C bond", "delta_h_kcal_per_mol": -15.1}